# Reaction thermochemistry, calculated (isolated molecules, 298.15 K, ±0.5 kcal/mol)

| reaction | heat of reaction (kcal/mol) | Gibbs energy of reaction (kcal/mol) |
| --- | --- | --- |
| CC(N)(O)C(F)F → C=C(N)C(F)F + O | 15.3 | 3.5 |
| CC(N)(O)C(F)F + C → CC(F)F + CC(N)O | 4.8 | 2.2 |
| CC(N)(O)C(F)F + C → CC(C)(N)O + FCF | 7.7 | 5.8 |
| CC(N)(O)C(F)F + ClCl → NC(O)(CCl)C(F)F + Cl | -26.0 | -25.5 |
| CC(N)(O)C1CC1 + [H][H] → CC(C)C(C)(N)O | -36.1 | -28.1 |
| CC(N)(O)C1CC1 → CC(N)=C1CC1 + O | 22.2 | 10.1 |
| CC(N)(O)C1CC1 + C → CC(N)O + CC1CC1 | 7.5 | 5.1 |
| CC(N)(O)C1CC1 → C=C(N)C1CC1 + O | 13.8 | 2.2 |
| CC(N)(O)C1CO1 + ClCl → NC(O)(CCl)C1CO1 + Cl | -26.4 | -25.9 |
| CC(N)(O)C1CO1 + O → CC(N)(O)C(O)CO | -23.1 | -12.0 |
| CC(N)(O)C1CO1 → CC(N)=C1CO1 + O | 25.3 | 13.0 |
| CC(N)(O)C1CO1 + C → CC + NC(O)C1CO1 | 8.1 | 6.9 |